# Proton affinities of COCNC(=O)CS, computed (gas phase, 298.15 K, ±1.9 kJ/mol)

{"ion_formed": "COCNC(=[OH+])CS", "atom": "O", "proton_affinity_kj_per_mol": 881}
{"ion_formed": "COCNC(=O)C[SH2+]", "atom": "S", "proton_affinity_kj_per_mol": 799}